## Conformers of O=[N+]([O-])[C@@H]1CS[C@@H]2CNCC[C@H]2C1 (computed, gas phase, atoms numbered as in the SMILES, hydrogens last, ±0.1 kcal/mol)

| conformer | shape | energy above the lowest (kcal/mol) |
| --- | --- | --- |
| 1 | O1-N2-C4-C5 137°; N2 on C4 axial; C8 on C7 equatorial; C11 on C12 equatorial; S6 on C7 equatorial; C13 on C12 equatorial | 0.00 |
| 2 | O1-N2-C4-C5 51° | 4.15 |
| 3 | O1-N2-C4-C5 50° | 4.76 |
| 4 | O1-N2-C4-C5 141° | 7.79 |